Proton affinities, calculated (gas phase, 298.15 K, ±1.9 kJ/mol)

NCOC(=O)C(O)CN

ion formed	atom	proton affinity (kJ/mol)
NCOC(=O)C(O)C[NH3+]	N	941.7
NCC(O)C(=O)OC[NH3+]	N	915.6

NCOC(=O)C(O)CO

ion formed	atom	proton affinity (kJ/mol)
[NH3+]COC(=O)C(O)CO	N	891.5

O=C(OCBr)C(O)F

ion formed	atom	proton affinity (kJ/mol)
OC(F)C(=[OH+])OCBr	O	773.2
O=C([OH+]CBr)C(O)F	O	698.7

O=C(OCBr)C(O)S

ion formed	atom	proton affinity (kJ/mol)
OC(S)C(=[OH+])OCBr	O	802.2
O=C(OCBr)C([OH2+])S	O	773.1
O=C(OCBr)C(O)[SH2+]	S	768.7
O=C([OH+]CBr)C(O)S	O	728.1

O=C(OCCO)C(O)O

ion formed	atom	proton affinity (kJ/mol)
OCCOC(=[OH+])C(O)O	O	836.1
O=C(OCCO)C(O)[OH2+]	O	824.0
O=C([OH+]CCO)C(O)O	O	774.6

O=C(OCCl)C(O)O

ion formed	atom	proton affinity (kJ/mol)
OC(O)C(=[OH+])OCCl	O	799.9
O=C(OCCl)C(O)[OH2+]	O	770.6
O=C([OH+]CCl)C(O)O	O	727.7

O=C(OCCl)C(O)S

ion formed	atom	proton affinity (kJ/mol)
OC(S)C(=[OH+])OCCl	O	804.5
O=C(OCCl)C(O)[SH2+]	S	766.9
O=C([OH+]CCl)C(O)S	O	728.0

O=C(OCF)C(O)O

ion formed	atom	proton affinity (kJ/mol)
OC(O)C(=[OH+])OCF	O	791.6
O=C(OCF)C(O)[OH2+]	O	764.7
O=C([OH+]CF)C(O)O	O	720.7

O=C(OCO)C(O)CO

ion formed	atom	proton affinity (kJ/mol)
OCOC(=[OH+])C(O)CO	O	840.6
O=C(OCO)C([OH2+])CO	O	810.8
O=C(OC[OH2+])C(O)CO	O	786.0

O=C(OCO)C(O)Cl

ion formed	atom	proton affinity (kJ/mol)
OCOC(=[OH+])C(O)Cl	O	797.6
O=C([OH+]CO)C(O)Cl	O	720.6

O=C(OCO)C(O)F

ion formed	atom	proton affinity (kJ/mol)
OCOC(=[OH+])C(O)F	O	790.7
O=C([OH+]CO)C(O)F	O	716.1

O=C(OCS)C(O)Br

ion formed	atom	proton affinity (kJ/mol)
OC(Br)C(=[OH+])OCS	O	802.8
O=C(OC[SH2+])C(O)Br	S	747.0
O=C([OH+]CS)C(O)Br	O	726.6